Computed positions (Å), relaxed molecules. Atoms in the order of the SMILES, hydrogens last

C#CC/C=C\OCOC(C)=O

atom	x (Å)	y (Å)	z (Å)
C1	-4.743	1.711	-0.654
C2	-3.546	1.708	-0.516
C3	-2.089	1.685	-0.372
C4	-1.479	0.482	-1.036
C5	-0.706	-0.403	-0.416
O6	-0.419	-0.282	0.922
C7	0.518	-1.177	1.424
O8	1.847	-0.696	1.239
C9	2.519	-1.145	0.150
C10	3.881	-0.528	0.086
O11	2.065	-1.930	-0.639
H12	-5.798	1.714	-0.767
H13	-1.681	2.598	-0.810
H14	-1.827	1.692	0.685
H15	-1.692	0.312	-2.081
H16	-0.268	-1.257	-0.913
H17	0.423	-2.158	0.964
H18	0.372	-1.210	2.497
H19	3.783	0.553	0.008
H20	4.414	-0.919	-0.772
H21	4.424	-0.744	1.002

Double bonds: C4=C5, C9=O11
Triple bond: C1#C2

Angles: C1–C2–C3 179°, C2–C3–C4 112°, C3–C4–C5 124°, C4–C5–O6 121°, C5–O6–C7 116°, O6–C7–O8 111°, C7–O8–C9 117°, O8–C9–C10 110°, O8–C9–O11 124°, C10–C9–O11 126°

C4=C5 Z: C3 and O6 on the same side

OC[C@H]1N[C@H]1S

atom	x (Å)	y (Å)	z (Å)
O1	-1.263	1.068	-0.898
C2	-0.355	1.395	0.132
C3	0.126	0.197	0.934
N4	-0.607	-1.065	0.845
C5	0.753	-0.988	0.301
S6	1.098	-0.939	-1.450
H7	-0.772	0.597	-1.581
H8	0.505	1.948	-0.257
H9	-0.896	2.058	0.805
H10	0.465	0.448	1.932
H11	-1.280	-0.960	0.089
H12	1.478	-1.556	0.864
H13	0.751	-2.204	-1.717

Angles: O1–C2–C3 114°, C2–C3–N4 119°, C2–C3–C5 123°, N4–C3–C5 60°, C3–N4–C5 61°, C3–C5–N4 59°, C3–C5–S6 119°, N4–C5–S6 123°

O=C(/C=C(/O)C1CC1)CC1CC1

atom	x (Å)	y (Å)	z (Å)
O1	-0.560	-0.633	-0.874
C2	-0.565	0.209	0.010
C3	0.299	0.198	1.194
C4	1.252	-0.715	1.479
O5	1.937	-0.533	2.637
C6	1.606	-1.874	0.645
C7	2.016	-3.174	1.299
C8	3.038	-2.351	0.584
C9	-1.530	1.382	-0.042
C10	-2.309	1.460	-1.320
C11	-1.721	2.192	-2.487
C12	-2.892	2.778	-1.740
H13	0.166	0.998	1.909
H14	2.600	-1.220	2.737
H15	1.024	-1.941	-0.258
H16	2.048	-3.213	2.379
H17	1.666	-4.081	0.832
H18	3.392	-2.693	-0.376
H19	3.780	-1.825	1.168
H20	-0.961	2.303	0.114
H21	-2.195	1.294	0.824
H22	-2.883	0.576	-1.559
H23	-1.895	1.796	-3.475
H24	-0.755	2.655	-2.345
H25	-3.853	2.779	-2.229
H26	-2.705	3.632	-1.106

Double bonds: O1=C2, C3=C4

Angles: O1–C2–C3 125°, O1–C2–C9 121°, C3–C2–C9 114°, C2–C3–C4 126°, C3–C4–O5 116°, C3–C4–C6 126°, O5–C4–C6 118°, C4–C6–C7 120°, C4–C6–C8 120°, C7–C6–C8 59°, C6–C7–C8 60°, C6–C8–C7 60°, C2–C9–C10 114°, C9–C10–C11 119°, C9–C10–C12 119°, C11–C10–C12 60°, C10–C11–C12 60°, C10–C12–C11 60°

C3=C4 E: C2 and O5 on opposite sides

COc1ccc([C@@H]2[C@H]3[C@H](C(C)C)[C@@H]23)cc1

atom	x (Å)	y (Å)	z (Å)
C1	-5.542	-2.563	-0.769
O2	-4.419	-2.209	-1.552
C3	-3.373	-1.634	-0.899
C4	-3.346	-1.365	0.465
C5	-2.214	-0.767	1.023
C6	-1.109	-0.433	0.251
C7	0.076	0.204	0.882
C8	0.851	1.222	0.103
C9	2.170	1.101	0.793
C10	3.421	1.507	0.055
C11	3.658	3.007	0.186
C12	4.624	0.722	0.566
C13	1.441	-0.128	0.363
C14	-1.158	-0.714	-1.119
C15	-2.271	-1.303	-1.689
H16	-6.256	-3.008	-1.453
H17	-5.987	-1.684	-0.298
H18	-5.273	-3.288	0.001
H19	-4.183	-1.606	1.101
H20	-2.202	-0.558	2.085
H21	-0.024	0.367	1.954
H22	0.606	1.673	-0.843
H23	2.193	1.316	1.864
H24	3.270	1.267	-1.003
H25	3.802	3.277	1.234
H26	2.809	3.576	-0.193
H27	4.549	3.312	-0.363
H28	4.479	-0.351	0.438
H29	4.779	0.915	1.628
H30	5.533	1.010	0.038
H31	1.722	-0.883	-0.351
H32	-0.313	-0.466	-1.748
H33	-2.312	-1.517	-2.748

Aromatic bonds: C3:C4, C3:C15, C4:C5, C5:C6, C6:C14, C14:C15

Angles: C1–O2–C3 117°, O2–C3–C4 125°, O2–C3–C15 116°, C4–C3–C15 120°, C3–C4–C5 119°, C4–C5–C6 122°, C5–C6–C7 120°, C5–C6–C14 118°, C7–C6–C14 122°, C6–C7–C8 119°, C6–C7–C13 119°, C8–C7–C13 60°, C7–C8–C9 99°, C7–C8–C13 60°, C9–C8–C13 60°, C8–C9–C10 119°, C8–C9–C13 60°, C10–C9–C13 119°, C9–C10–C11 111°, C9–C10–C12 111°, C11–C10–C12 111°, C7–C13–C8 60°, C7–C13–C9 99°, C8–C13–C9 60°, C6–C14–C15 121°, C3–C15–C14 120°

C9 [C@H]: H23, C10, C13 anticlockwise seen from C8